Tautomeric equilibria (computed, isolated molecules, 298.15 K, ±0.3 kcal/mol)

| tautomer A | tautomer B | ΔH (A to B) (kcal/mol) | ΔG (A to B) (kcal/mol) | B at equilibrium (%) |
| --- | --- | --- | --- | --- |
| O=C1CCC(C(=O)O)O1 | O=C(O)C1CC=C(O)O1 | 24.6 | 24.6 | <1 |
| O=C1CCC(C(=O)O)O1 | O=C1CCC(=C(O)O)O1 | 23.7 | 22.4 | <1 |
| O=C1CCC(C2CC2)O1 | OC1=CCC(C2CC2)O1 | 24.6 | 24.2 | <1 |
| O=C1CCC(Cl)O1 | OC1=CCC(Cl)O1 | 25.2 | 25.0 | <1 |
| O=C1CCC(F)O1 | OC1=CCC(F)O1 | 23.8 | 23.5 | <1 |
| O=C1CCC(O)O1 | OC1=CCC(O)O1 | 24.8 | 24.6 | <1 |
| O=C1CCC(S)O1 | OC1=CCC(S)O1 | 24.0 | 23.8 | <1 |